Reaction enthalpies from bond strengths, calculated (isolated molecules, 298.15 K, bond dissociation enthalpies in kJ/mol, ±2 kJ/mol)

O=C(O)c1cocc1C(=O)O + C → COC(=O)c1cocc1C(=O)O + [H][H]; broken O-H in O=C(O)c1cocc1C(=O)O 475, C-H in C 438; formed O-C in COC(=O)c1cocc1C(=O)O 386, H-H in [H][H] 435; ΔH 913 - 821 = 92 kJ/mol